# Computed tautomers (isolated molecules, 298.15 K, ±0.5 kcal/mol)

tautomer A: tautomer B | ΔH (A to B) (kcal/mol) | ΔG (A to B) (kcal/mol) | B at equilibrium (%)
CCC(=O)N(C)CC(=O)O: CCC(=O)N(C)C=C(O)O | 19.7 | 19.9 | <1
CCC(=O)N(C)CC(=O)O: CC=C(O)N(C)CC(=O)O | 23.8 | 24.3 | <1
CCC(=O)N(C)CC(=O)O: CC=C(O)N(C)C=C(O)O | 45.2 | 45.1 | <1
CCC(=O)N(C)CC(=O)OC: CC=C(O)N(C)CC(=O)OC | 23.7 | 24.4 | <1
CCC(=O)N(C)CC(=O)OC: CC=C(O)N(C)C=C(O)OC | 49.2 | 48.3 | <1
CCC(=O)N(C)CC(=O)OC: CCC(=O)N(C)C=C(O)OC | 22.3 | 22.3 | <1
CCC(=O)N(C)CC(C)=O: C=C(O)CN(C)C(=O)CC | 8.8 | 9.7 | <1
CCC(=O)N(C)CC(C)=O: C=C(O)CN(C)C(O)=CC | 34.5 | 35.2 | <1
CCC(=O)N(C)CC(C)=O: CC=C(O)N(C)CC(C)=O | 24.0 | 24.7 | <1
CCC(=O)N(C)CC(C)C: CC=C(O)N(C)CC(C)C | 25.0 | 25.1 | <1